Computed conformers (isolated molecules, atoms numbered as in the SMILES, hydrogens last, machine-learned potential, ±0.4 kJ/mol)

**N#C[C@@H]1COCC[C@H]1NNC(F)(F)F**

conformer,shape,energy above the lowest (kJ/mol)
1,C7-C8-N9-N10 71°; C8-N9-N10-C11 -138°; N9-N10-C11-F12 66°; C2 on C3 equatorial; N9 on C8 equatorial,0.0
2,C7-C8-N9-N10 -62°; C8-N9-N10-C11 -91°; N9-N10-C11-F12 -50°; C2 on C3 axial; N9 on C8 axial,10.8
3,C7-C8-N9-N10 -171°; C8-N9-N10-C11 -144°; N9-N10-C11-F12 -175°; C2 on C3 equatorial; N9 on C8 equatorial,10.9
4,C7-C8-N9-N10 -63°; C8-N9-N10-C11 -144°; N9-N10-C11-F12 -173°; C2 on C3 equatorial; N9 on C8 equatorial,11.8
5,C7-C8-N9-N10 50°; C8-N9-N10-C11 59°; N9-N10-C11-F12 46°; C2 on C3 equatorial; N9 on C8 equatorial,20.8

**Cc1c([C@@H](C)[C@@]2(C=O)CCS[C@H](OCCS)N2)coc1C(F)(F)F**

conformer,shape,energy above the lowest (kJ/mol)
1,C2-C3-C4-C5 144°; C3-C4-C6-C7 173°; C4-C6-C7-O8 109°; S11-C12-O13-C14 72°; C12-O13-C14-C15 -164°; C4 on C6 equatorial; C7 on C6 axial; O13 on C12 axial,0.0
2,C2-C3-C4-C5 136°; C3-C4-C6-C7 168°; C4-C6-C7-O8 103°; S11-C12-O13-C14 64°; C12-O13-C14-C15 175°,11.5
3,C2-C3-C4-C5 122°; C3-C4-C6-C7 49°; C4-C6-C7-O8 88°; S11-C12-O13-C14 64°; C12-O13-C14-C15 -179°,11.5
4,C2-C3-C4-C5 -69°; C3-C4-C6-C7 141°; C4-C6-C7-O8 102°; S11-C12-O13-C14 65°; C12-O13-C14-C15 175°; C4 on C6 equatorial; C7 on C6 axial; O13 on C12 axial,13.0
5,C2-C3-C4-C5 138°; C3-C4-C6-C7 -74°; C4-C6-C7-O8 -130°; S11-C12-O13-C14 168°; C12-O13-C14-C15 103°,17.2

**Cc1c([C@@H](C)[C@]2(C=O)CCS[C@@H](OCCS)N2)coc1C(F)(F)F**

conformer,shape,energy above the lowest (kJ/mol)
1,C2-C3-C4-C5 88°; C3-C4-C6-C7 175°; C4-C6-C7-O8 -96°; S11-C12-O13-C14 -64°; C12-O13-C14-C15 176°; C4 on C6 equatorial; C7 on C6 axial; O13 on C12 axial,0.0
2,C2-C3-C4-C5 141°; C3-C4-C6-C7 63°; C4-C6-C7-O8 -106°; S11-C12-O13-C14 -74°; C12-O13-C14-C15 157°; C4 on C6 equatorial; C7 on C6 axial; O13 on C12 axial,6.4
3,C2-C3-C4-C5 141°; C3-C4-C6-C7 58°; C4-C6-C7-O8 -106°; S11-C12-O13-C14 -64°; C12-O13-C14-C15 -176°; C4 on C6 equatorial; C7 on C6 axial; O13 on C12 axial,7.3
4,C2-C3-C4-C5 -40°; C3-C4-C6-C7 -55°; C4-C6-C7-O8 -97°; S11-C12-O13-C14 -155°; C12-O13-C14-C15 82°; C4 on C6 equatorial; C7 on C6 axial; O13 on C12 axial,16.6
5,C2-C3-C4-C5 -58°; C3-C4-C6-C7 162°; C4-C6-C7-O8 -93°; S11-C12-O13-C14 -65°; C12-O13-C14-C15 -80°; C4 on C6 equatorial; C7 on C6 axial; O13 on C12 axial,19.7